## Conformers (calculated, gas phase, atoms numbered as in the SMILES, hydrogens last, ±0.004 eV)

### OCc1cc(CF)no1

{"conformer": "1", "shape": "H10-O1-C2-C3 -61°; O1-C2-C3-C4 -112°; C4-C5-C6-F7 52°", "energy_above_the_lowest_ev": 0.000}
{"conformer": "2", "shape": "H10-O1-C2-C3 67°; O1-C2-C3-C4 13°; C4-C5-C6-F7 -55°", "energy_above_the_lowest_ev": 0.003}
{"conformer": "3", "shape": "H10-O1-C2-C3 178°; O1-C2-C3-C4 -6°; C4-C5-C6-F7 -57°", "energy_above_the_lowest_ev": 0.026}
{"conformer": "4", "shape": "H10-O1-C2-C3 -58°; O1-C2-C3-C4 107°; C4-C5-C6-F7 53°", "energy_above_the_lowest_ev": 0.033}

15
OCc1cc(CF)no1 conformer 1, 0.000 eV
O 2.478 0.522 -1.886
C 2.294 0.208 -0.519
C 0.870 -0.079 -0.192
C -0.078 0.543 0.549
C -1.224 -0.282 0.383
C -2.580 -0.125 0.976
F -3.054 1.151 0.719
N -0.981 -1.305 -0.395
O 0.356 -1.191 -0.755
H 2.195 -0.233 -2.407
H 2.911 -0.644 -0.223
H 2.616 1.077 0.047
H 0.010 1.456 1.106
H -2.550 -0.249 2.058
H -3.262 -0.849 0.539

15
OCc1cc(CF)no1 conformer 2, 0.003 eV
O -2.365 1.747 0.455
C -1.001 2.084 0.571
C -0.120 0.919 0.262
C -0.353 -0.285 -0.309
C 0.925 -0.908 -0.289
C 1.311 -2.253 -0.795
F 0.507 -3.217 -0.207
N 1.838 -0.140 0.248
O 1.176 1.034 0.601
H -2.579 1.120 1.149
H -0.820 2.883 -0.147
H -0.752 2.470 1.562
H -1.283 -0.671 -0.682
H 2.348 -2.461 -0.545
H 1.167 -2.321 -1.872

15
OCc1cc(CF)no1 conformer 3, 0.026 eV
O -0.556 -0.221 -2.773
C -0.755 -1.230 -1.804
C -0.359 -0.659 -0.490
C 0.205 0.514 -0.124
C 0.315 0.391 1.288
C 0.845 1.372 2.273
F 2.146 1.717 1.940
N -0.141 -0.756 1.720
O -0.583 -1.432 0.586
H -0.776 -0.582 -3.632
H -1.800 -1.547 -1.755
H -0.142 -2.112 -2.009
H 0.503 1.326 -0.759
H 0.255 2.287 2.270
H 0.843 0.933 3.268

15
OCc1cc(CF)no1 conformer 4, 0.033 eV
O 0.122 -1.459 -2.817
C -0.588 -0.364 -2.268
C -0.425 -0.254 -0.792
C 0.266 0.605 -0.003
C 0.018 0.125 1.311
C 0.526 0.647 2.608
F 0.255 2.003 2.700
N -0.760 -0.928 1.302
O -1.040 -1.180 -0.033
H 1.050 -1.360 -2.593
H -0.278 0.583 -2.716
H -1.633 -0.534 -2.512
H 0.846 1.458 -0.302
H 1.605 0.525 2.682
H 0.037 0.133 3.432

### C[C@@H]1O[C@@]2(F)SCC[C@@]2([C@@H](O)c2ccccc2)S1

{"conformer": "1", "shape": "C8-C9-C10-O11 -50°; C9-C10-O11-H28 -65°; C9-C10-C12-C13 95°", "energy_above_the_lowest_ev": 0.000}
{"conformer": "2", "shape": "C8-C9-C10-O11 58°; C9-C10-O11-H28 69°; C9-C10-C12-C13 -87°", "energy_above_the_lowest_ev": 0.084}
{"conformer": "3", "shape": "C8-C9-C10-O11 -59°; C9-C10-O11-H28 -59°; C9-C10-C12-C13 -92°", "energy_above_the_lowest_ev": 0.097}
{"conformer": "4", "shape": "C8-C9-C10-O11 -46°; C9-C10-O11-H28 -174°; C9-C10-C12-C13 101°", "energy_above_the_lowest_ev": 0.116}
{"conformer": "5", "shape": "C8-C9-C10-O11 55°; C9-C10-O11-H28 -74°; C9-C10-C12-C13 -92°", "energy_above_the_lowest_ev": 0.128}

### C[C@@H]1O[C@@]2(F)SCC[C@@]2([C@H](O)c2ccccc2)S1

{"conformer": "1", "shape": "C8-C9-C10-O11 -178°; C9-C10-O11-H28 54°; C9-C10-C12-C13 88°", "energy_above_the_lowest_ev": 0.000}
{"conformer": "2", "shape": "C8-C9-C10-O11 179°; C9-C10-O11-H28 175°; C9-C10-C12-C13 83°", "energy_above_the_lowest_ev": 0.103}
{"conformer": "3", "shape": "C8-C9-C10-O11 -52°; C9-C10-O11-H28 -66°; C9-C10-C12-C13 -97°", "energy_above_the_lowest_ev": 0.105}
{"conformer": "4", "shape": "C8-C9-C10-O11 78°; C9-C10-O11-H28 60°; C9-C10-C12-C13 -100°", "energy_above_the_lowest_ev": 0.107}
{"conformer": "5", "shape": "C8-C9-C10-O11 -50°; C9-C10-O11-H28 -170°; C9-C10-C12-C13 85°", "energy_above_the_lowest_ev": 0.152}

### C[C@@H]1O[C@]2(F)SCC[C@@]2([C@@H](O)c2ccccc2)S1

{"conformer": "1", "shape": "C8-C9-C10-O11 66°; C9-C10-O11-H28 62°; C9-C10-C12-C13 82°", "energy_above_the_lowest_ev": 0.000}
{"conformer": "2", "shape": "C8-C9-C10-O11 -45°; C9-C10-O11-H28 -59°; C9-C10-C12-C13 95°", "energy_above_the_lowest_ev": 0.027}

### C[C@@H]1O[C@]2(F)SCC[C@@]2([C@H](O)c2ccccc2)S1

{"conformer": "1", "shape": "C8-C9-C10-O11 -169°; C9-C10-O11-H28 52°; C9-C10-C12-C13 88°; hydrogen bond O11-H···O3 2.08 Å", "energy_above_the_lowest_ev": 0.000}
{"conformer": "2", "shape": "C8-C9-C10-O11 -38°; C9-C10-O11-H28 -71°; C9-C10-C12-C13 -104°", "energy_above_the_lowest_ev": 0.104}
{"conformer": "3", "shape": "C8-C9-C10-O11 83°; C9-C10-O11-H28 54°; C9-C10-C12-C13 84°", "energy_above_the_lowest_ev": 0.116}

### COc1cnc(C(N)=O)s1

{"conformer": "1", "shape": "C1-O2-C3-C4 0°; N5-C6-C7-N8 0°; C6-C7-N8-H15 1°", "energy_above_the_lowest_ev": 0.000}
{"conformer": "2", "shape": "C1-O2-C3-C4 -179°; N5-C6-C7-N8 0°; C6-C7-N8-H15 -179°", "energy_above_the_lowest_ev": 0.019}

16
COc1cnc(C(N)=O)s1 conformer 1, 0.000 eV
C 2.478 -1.129 1.928
O 2.198 -1.190 0.534
C 1.056 -0.587 0.176
C 0.120 0.073 0.930
N -0.934 0.570 0.207
C -0.799 0.292 -1.056
C -1.761 0.684 -2.118
N -2.828 1.369 -1.656
O -1.567 0.391 -3.283
S 0.617 -0.593 -1.490
H 2.568 -0.092 2.252
H 3.420 -1.645 2.068
H 1.692 -1.626 2.496
H 0.154 0.218 1.996
H -2.895 1.578 -0.676
H -3.520 1.686 -2.307

16
COc1cnc(C(N)=O)s1 conformer 2, 0.019 eV
C -0.619 0.855 3.121
O -1.285 1.184 1.908
C -0.764 0.660 0.790
C -1.255 0.871 -0.472
N -0.564 0.236 -1.462
C 0.433 -0.444 -0.973
C 1.389 -1.253 -1.768
N 1.148 -1.228 -3.095
O 2.295 -1.865 -1.232
S 0.622 -0.375 0.739
H 0.414 1.205 3.097
H -1.162 1.362 3.910
H -0.640 -0.222 3.289
H -2.114 1.481 -0.699
H 1.737 -1.762 -3.705
H 0.365 -0.707 -3.447